**Bonds broken and formed, computed (gas phase, 298.15 K, bond dissociation enthalpies in kcal/mol, ±0.5 kcal/mol)**

CCOCC(=O)O + C -> CCOCC(C)=O + O; broken C-O in CCOCC(=O)O 108.3, C-H in C 104.7; formed C-C in CCOCC(C)=O 84.7, O-H in O 118.6; ΔH 213.0 - 203.3 = 9.7 kcal/mol